**Tautomers (calculated, isolated molecules, 298.15 K, machine-learned potential, ±2 kJ/mol)**

{"tautomer_a": "O=C(NCc1ccccc1)NCC(F)(F)F", "tautomer_b": "OC(=NCC(F)(F)F)NCc1ccccc1", "delta_h_a_to_b_kj_per_mol": 66.8, "delta_g_a_to_b_kj_per_mol": 67.3, "b_at_equilibrium": "<1"}
{"tautomer_a": "O=C(NCc1ccccc1)NCC(F)(F)F", "tautomer_b": "OC(=NCc1ccccc1)NCC(F)(F)F", "delta_h_a_to_b_kj_per_mol": 66.2, "delta_g_a_to_b_kj_per_mol": 68.4, "b_at_equilibrium": "<1"}
{"tautomer_a": "Oc1nc2ccc(F)cc2[nH]1", "tautomer_b": "O=c1[nH]c2ccc(F)cc2[nH]1", "delta_h_a_to_b_kj_per_mol": -45.7, "delta_g_a_to_b_kj_per_mol": -46.5, "b_at_equilibrium": ">99"}
{"tautomer_a": "Oc1nc2ccc(F)cc2[nH]1", "tautomer_b": "Oc1nc2cc(F)ccc2[nH]1", "delta_h_a_to_b_kj_per_mol": -0.6, "delta_g_a_to_b_kj_per_mol": -0.7, "b_at_equilibrium": 57}
{"tautomer_a": "CC(=O)Cc1cccc(P(=O)(O)O)c1", "tautomer_b": "C=C(O)Cc1cccc(P(=O)(O)O)c1", "delta_h_a_to_b_kj_per_mol": 49.1, "delta_g_a_to_b_kj_per_mol": 51.2, "b_at_equilibrium": "<1"}
{"tautomer_a": "CC(=O)Cc1cccc(P(=O)(O)O)c1", "tautomer_b": "CC(O)=Cc1cccc(P(=O)(O)O)c1", "delta_h_a_to_b_kj_per_mol": 30.6, "delta_g_a_to_b_kj_per_mol": 32.7, "b_at_equilibrium": "<1"}
{"tautomer_a": "CSC1CCN(F)C(=O)C1", "tautomer_b": "CSC1C=C(O)N(F)CC1", "delta_h_a_to_b_kj_per_mol": 57.6, "delta_g_a_to_b_kj_per_mol": 55.8, "b_at_equilibrium": "<1"}
{"tautomer_a": "CC(C)(C)CS(=O)(=O)NCC(N)=O", "tautomer_b": "CC(C)(C)CS(=O)(=O)NC=C(N)O", "delta_h_a_to_b_kj_per_mol": 95.0, "delta_g_a_to_b_kj_per_mol": 97.0, "b_at_equilibrium": "<1"}
{"tautomer_a": "CC(C)(C)CS(=O)(=O)NCC(N)=O", "tautomer_b": "CC(C)(C)CS(=O)(=O)NCC(=N)O", "delta_h_a_to_b_kj_per_mol": 52.0, "delta_g_a_to_b_kj_per_mol": 52.8, "b_at_equilibrium": "<1"}
{"tautomer_a": "CC(C)c1ccc(O)nc1", "tautomer_b": "CC(C)c1ccc(=O)[nH]c1", "delta_h_a_to_b_kj_per_mol": 3.7, "delta_g_a_to_b_kj_per_mol": 3.0, "b_at_equilibrium": 23}
{"tautomer_a": "C=Cc1ncccc1NC(C)=O", "tautomer_b": "C=Cc1ncccc1N=C(C)O", "delta_h_a_to_b_kj_per_mol": 34.4, "delta_g_a_to_b_kj_per_mol": 36.8, "b_at_equilibrium": "<1"}
{"tautomer_a": "C=Cc1ncccc1NC(C)=O", "tautomer_b": "C=Cc1ncccc1NC(=C)O", "delta_h_a_to_b_kj_per_mol": 98.1, "delta_g_a_to_b_kj_per_mol": 101.3, "b_at_equilibrium": "<1"}
{"tautomer_a": "CC(=O)C(O)OC(F)(F)F", "tautomer_b": "CC(O)C(=O)OC(F)(F)F", "delta_h_a_to_b_kj_per_mol": -25.1, "delta_g_a_to_b_kj_per_mol": -23.6, "b_at_equilibrium": ">99"}
{"tautomer_a": "CC(=O)C(O)OC(F)(F)F", "tautomer_b": "CC(O)=C(O)OC(F)(F)F", "delta_h_a_to_b_kj_per_mol": 56.0, "delta_g_a_to_b_kj_per_mol": 57.8, "b_at_equilibrium": "<1"}
{"tautomer_a": "CC(=O)C(O)OC(F)(F)F", "tautomer_b": "C=C(O)C(O)OC(F)(F)F", "delta_h_a_to_b_kj_per_mol": 53.2, "delta_g_a_to_b_kj_per_mol": 55.3, "b_at_equilibrium": "<1"}